Calculated positions (Å), relaxed molecules. Atoms in the order of the SMILES, hydrogens last

atom x y z
C1 -2.465 1.693 0.074
S2 -0.912 2.552 -0.200
O3 -0.932 3.001 -1.616
C4 0.234 1.141 -0.129
C5 -0.004 0.118 -1.229
C6 1.128 -0.906 -1.219
C7 1.261 -1.576 0.155
C8 0.101 -2.520 0.367
O9 -0.598 -2.555 1.349
C10 1.402 -0.557 1.282
C11 0.290 0.492 1.247
H12 -2.466 1.217 1.053
H13 -3.235 2.459 0.038
H14 -2.630 0.970 -0.721
H15 1.187 1.645 -0.327
H16 -0.954 -0.395 -1.057
H17 -0.072 0.621 -2.192
H18 0.963 -1.661 -1.990
H19 2.070 -0.408 -1.460
H20 2.145 -2.224 0.131
H21 -0.078 -3.222 -0.470
H22 1.392 -1.070 2.244
H23 2.370 -0.062 1.181
H24 0.463 1.245 2.019
H25 -0.659 0.004 1.469

Bonds of each atom but hydrogen, with their lengths:
C1: S2 1.796, H12 1.089, H13 1.087, H14 1.087
S2: C1 1.796, O3 1.486, C4 1.819
O3: S2 1.486
C4: S2 1.819, C5 1.521, C11 1.522, H15 1.096
C5: C4 1.521, C6 1.526, H16 1.093, H17 1.089
C6: C5 1.526, C7 1.534, H18 1.092, H19 1.092
C7: C6 1.534, C8 1.511, C10 1.526, H20 1.096
C8: C7 1.511, O9 1.206, H21 1.107
O9: C8 1.206
C10: C7 1.526, C11 1.529, H22 1.090, H23 1.092
C11: C4 1.522, C10 1.529, H24 1.092, H25 1.090

Double bonds: S2=O3, C8=O9

SMILES: C[S@](=O)[C@@H]1CC[C@H](C=O)CC1

---

atom x y z
C1 -0.152 1.501 1.782
C2 -0.390 1.241 0.499
C3 0.458 0.366 -0.377
O4 1.452 -0.343 0.365
C5 1.074 -1.397 1.127
C6 -0.114 -1.987 1.302
O7 -1.280 -1.650 0.671
C8 -2.385 -1.654 1.559
C9 1.188 1.178 -1.406
C10 1.608 0.512 -2.680
C11 0.472 1.497 -2.687
H12 0.686 1.053 2.297
H13 -0.793 2.167 2.341
H14 -1.235 1.699 -0.003
H15 -0.186 -0.354 -0.889
H16 1.919 -1.820 1.650
H17 -0.162 -2.836 1.976
H18 -2.469 -2.619 2.064
H19 -3.274 -1.480 0.961
H20 -2.281 -0.863 2.304
H21 1.840 1.939 -1.000
H22 1.366 -0.536 -2.789
H23 2.544 0.813 -3.124
H24 -0.529 1.108 -2.811
H25 0.640 2.465 -3.133

Bonds of each atom but hydrogen, with their lengths:
C1: C2 1.331, H12 1.081, H13 1.080
C2: C1 1.331, C3 1.501, H14 1.084
C3: C2 1.501, O4 1.429, C9 1.500, H15 1.093
O4: C3 1.429, C5 1.354
C5: O4 1.354, C6 1.338, H16 1.080
C6: C5 1.338, O7 1.368, H17 1.085
O7: C6 1.368, C8 1.418
C8: O7 1.418, H18 1.092, H19 1.085, H20 1.092
C9: C3 1.500, C10 1.498, C11 1.502, H21 1.081
C10: C9 1.498, C11 1.504, H22 1.081, H23 1.079
C11: C9 1.502, C10 1.504, H24 1.081, H25 1.079

Double bonds: C1=C2, C5=C6

SMILES: C=C[C@H](O/C=C\OC)C1CC1